# Computed reaction enthalpies from bond strengths (isolated molecules, 298.15 K, bond dissociation enthalpies in kcal/mol, from a machine-learned potential, ±0.5 kcal/mol)

COC(CN)=NCF + hydrogen sulfide (S) -> NCS + COC=NCF; broken C-C in COC(CN)=NCF 87.8, S-H in hydrogen sulfide (S) 90.9; formed C-S in NCS 69.1, C-H in COC=NCF 105.3; ΔH 178.7 - 174.4 = 4.3 kcal/mol